Computed bonds broken and formed (isolated molecules, 298.15 K, bond dissociation enthalpies in kJ/mol, ±1.9 kJ/mol)

CSCC=NCC(C)C + BrBr (bromine) → CSCC=NCBr + CC(C)Br: ΔH -27.1 kJ/mol
  broken: C-C in CSCC=NCC(C)C 321.9, Br-Br in BrBr (bromine) 192.5
  formed: C-Br in CSCC=NCBr 243.7, C-Br in CC(C)Br 297.8

Fc1nnsc1Cl + N (ammonia) → Nc1nnsc1Cl + F (hydrogen fluoride): ΔH -57.9 kJ/mol
  broken: C-F in Fc1nnsc1Cl 529.2, N-H in N (ammonia) 448.6
  formed: C-N in Nc1nnsc1Cl 465.4, F-H in F (hydrogen fluoride) 570.3

C=C(C=CC)C(C)C + [H][H] (hydrogen) → C (methane) + C=C(C=CC)CC: ΔH -51.3 kJ/mol
  broken: C-C in C=C(C=CC)C(C)C 318.9, H-H in [H][H] (hydrogen) 435.4
  formed: C-H in C (methane) 438.0, C-H in C=C(C=CC)CC 367.6

CC(=O)OOC(C)=O + [H][H] (hydrogen) → CC(=O)OO (peracetic acid) + CC=O (acetaldehyde): ΔH 16.2 kJ/mol
  broken: O-C in CC(=O)OOC(C)=O 357.6, H-H in [H][H] (hydrogen) 435.4
  formed: O-H in CC(=O)OO (peracetic acid) 403.9, C-H in CC=O (acetaldehyde) 372.9

NCc1nocc1F + [H][H] (hydrogen) → NCc1ccon1 + F (hydrogen fluoride): ΔH -115.2 kJ/mol
  broken: C-F in NCc1nocc1F 527.9, H-H in [H][H] (hydrogen) 435.4
  formed: C-H in NCc1ccon1 508.2, F-H in F (hydrogen fluoride) 570.3

Cc1ncnn1C(=O)O + N (ammonia) → CN (methylamine) + O=C(O)n1cncn1: ΔH 75.4 kJ/mol
  broken: C-C in Cc1ncnn1C(=O)O 483.8, N-H in N (ammonia) 448.6
  formed: C-N in CN (methylamine) 352.4, C-H in O=C(O)n1cncn1 504.6

C=CC=C(C=O)C(=O)O + C (methane) → C=CC=C(C=O)C(C)=O + O (water): ΔH 50.5 kJ/mol
  broken: C-O in C=CC=C(C=O)C(=O)O 459.1, C-H in C (methane) 438.0
  formed: C-C in C=CC=C(C=O)C(C)=O 350.2, O-H in O (water) 496.4

COCO + Cl (hydrogen chloride) → OCOCCl + [H][H] (hydrogen): ΔH 51.9 kJ/mol
  broken: C-H in COCO 406.4, Cl-H in Cl (hydrogen chloride) 431.1
  formed: C-Cl in OCOCCl 350.2, H-H in [H][H] (hydrogen) 435.4